# Bond dissociation enthalpies of CN(C)COc1cccc(C#N)c1, calculated (isolated molecules, 298.15 K, from a machine-learned potential, ±0.6 kcal/mol)

bond: radicals formed | bond dissociation enthalpy (kcal/mol)
C-C: CN(C)COc1c[c]ccc1 + [C]#N | 133.8
C-H: CN(C)COc1cc[c]c(C#N)c1 + [H] (hydrogen atom) | 115.5
C-H: CN(C)COc1[c]c(C#N)ccc1 + [H] (hydrogen atom) | 114.1
C-H: CN(C)COc1c[c]cc(C#N)c1 + [H] (hydrogen atom) | 113.2
C-H: CN(C)COc1[c]ccc(C#N)c1 + [H] (hydrogen atom) | 112.8
C-O: CN(C)C[O] + N#Cc1c[c]ccc1 | 102.4
C-H: CN(C)[CH]Oc1cccc(C#N)c1 + [H] (hydrogen atom) | 94.1
C-H: [CH2]N(C)COc1cccc(C#N)c1 + [H] (hydrogen atom) | 93.7
C-N: C[N]C + [CH2]Oc1cccc(C#N)c1 | 82.7
C-N: [CH3] (methyl radical) + C[N]COc1cccc(C#N)c1 | 81.3
C-O: [CH2]N(C)C + N#Cc1cccc([O])c1 | 65.9